Bonds broken and formed, calculated (gas phase, 298.15 K, bond dissociation enthalpies in kcal/mol, from a machine-learned potential, ±0.5 kcal/mol):

COC(=O)C1=CC1 + N → CON + O=CC1=CC1
Broken: O-C in COC(=O)C1=CC1 93.0, N-H in N 107.2
Formed: O-N in CON 55.3, C-H in O=CC1=CC1 84.1
ΔH = 200.2 - 139.4 = 60.8 kcal/mol

N#Cc1cnc(-c2ccccc2)cn1 + [H][H] → C#N + c1ccc(-c2cnccn2)cc1
Broken: C-C in N#Cc1cnc(-c2ccccc2)cn1 125.9, H-H in [H][H] 104.1
Formed: C-H in C#N 126.3, C-H in c1ccc(-c2cnccn2)cc1 108.0
ΔH = 230.0 - 234.3 = -4.3 kcal/mol